Conformers (computed, isolated molecules, atoms numbered as in the SMILES, hydrogens last, machine-learned potential, ±0.4 kJ/mol)

CC(=O)N[C@@H]1CN1c1ccc(C(F)(F)F)cc1:

conformer: shape, energy above the lowest (kJ/mol)
- 1: C1-C2-N4-C5 -179°; C2-N4-C5-C6 -112°; C6-N7-C8-C9 -54°; C10-C11-C12-F13 90°, 0.0
- 2: C1-C2-N4-C5 174°; C2-N4-C5-C6 -98°; C6-N7-C8-C9 -56°; C10-C11-C12-F13 177°, 0.9
- 3: C1-C2-N4-C5 -9°; C2-N4-C5-C6 -89°; C6-N7-C8-C9 131°; C10-C11-C12-F13 -31°, 9.3
- 4: C1-C2-N4-C5 3°; C2-N4-C5-C6 150°; C6-N7-C8-C9 -60°; C10-C11-C12-F13 -59°, 9.5
- 5: C1-C2-N4-C5 -178°; C2-N4-C5-C6 -123°; C6-N7-C8-C9 41°; C10-C11-C12-F13 150°, 14.1

CC(=O)NN1CC1:

- 1: C1-C2-N4-N5 -162°; C2-N4-N5-C6 -139°, 0.0
- 2: C1-C2-N4-N5 15°; C2-N4-N5-C6 -166°, 1.1
- 3: C1-C2-N4-N5 25°; C2-N4-N5-C6 -99°, 1.4

CC(=O)N[N@@]1C[C@H]1Br:

- 1: C1-C2-N4-N5 -18°; C2-N4-N5-C6 167°, 0.0
- 2: C1-C2-N4-N5 166°; C2-N4-N5-C6 70°, 1.9
- 3: C1-C2-N4-N5 -163°; C2-N4-N5-C6 -156°, 9.4

CC(=O)N[N@@]1C[C@@H]1C:

- 1: C1-C2-N4-N5 -164°; C2-N4-N5-C6 -137°, 0.0
- 2: C1-C2-N4-N5 164°; C2-N4-N5-C6 74°, 3.5

CC(=O)N[N@@]1C[C@@H]1C(C)C:

- 1: C1-C2-N4-N5 -162°; C2-N4-N5-C6 -140°; C6-C7-C8-C9 84°, 0.0
- 2: C1-C2-N4-N5 165°; C2-N4-N5-C6 73°; C6-C7-C8-C9 87°, 2.5
- 3: C1-C2-N4-N5 163°; C2-N4-N5-C6 75°; C6-C7-C8-C9 90°, 2.5
- 4: C1-C2-N4-N5 -25°; C2-N4-N5-C6 102°; C6-C7-C8-C9 91°, 3.2
- 5: C1-C2-N4-N5 23°; C2-N4-N5-C6 176°; C6-C7-C8-C9 88°, 5.4

CC(=O)N[N@@]1C[C@H]1C(F)(F)F:

- 1: C1-C2-N4-N5 162°; C2-N4-N5-C6 72°; C6-C7-C8-F9 131°, 0.0
- 2: C1-C2-N4-N5 -6°; C2-N4-N5-C6 160°; C6-C7-C8-F9 142°, 2.7
- 3: C1-C2-N4-N5 7°; C2-N4-N5-C6 146°; C6-C7-C8-F9 142°, 2.9
- 4: C1-C2-N4-N5 14°; C2-N4-N5-C6 136°; C6-C7-C8-F9 144°, 2.9
- 5: C1-C2-N4-N5 -164°; C2-N4-N5-C6 -166°; C6-C7-C8-F9 15°, 11.3